# Heart of single atoms of C, C20, computed

Start (Å):
C -0.03 1.28 0.10
C 0.51 2.27 0.02
C 1.49 2.86 0.02
C 2.67 2.79 0.00
C 3.66 2.02 -0.03
C 3.77 0.91 0.02
C 3.50 -0.24 -0.09
C 2.82 -1.08 -0.06
C 1.86 -1.89 0.06
C 1.07 -2.77 0.12
C 0.27 -3.50 0.12
C -1.01 -2.68 0.07
C -1.85 -1.88 -0.05
C -2.83 -1.11 -0.05
C -3.64 -0.18 0.01
C -3.81 0.88 -0.03
C -3.52 2.00 -0.10
C -2.68 2.91 -0.09
C -1.59 2.87 0.09
C -0.49 2.35 -0.10

Relaxed: C20
Energy released: 32.4 eV, ±2%

Relaxed positions (Å):
C (-0.05, 4.01, 1.97); C (1.29, 3.83, 1.88); C (2.38, 3.34, 1.62); C (3.35, 2.51, 1.17); C (3.92, 1.55, 0.65); C (4.14, 0.38, 0.01); C (3.95, -0.68, -0.57); C (3.34, -1.75, -1.15); C (2.48, -2.51, -1.56); C (1.28, -3.06, -1.86); C (0.07, -3.23, -1.96); C (-1.27, -3.05, -1.87); C (-2.37, -2.57, -1.61); C (-3.33, -1.73, -1.16); C (-3.90, -0.77, -0.65); C (-4.12, 0.41, -0.01); C (-3.93, 1.47, 0.56); C (-3.33, 2.53, 1.14); C (-2.46, 3.29, 1.56); C (-1.26, 3.84, 1.87)

# Table of single atoms of S, S22

Start (Å):
S -4.79 -3.16 -0.04
S -2.50 -3.27 -0.07
S -0.23 -3.18 -0.02
S 2.01 -3.17 -0.18
S 4.39 -3.13 0.07
S 4.72 -1.29 0.09
S 4.80 0.91 -0.05
S 4.85 3.17 0.05
S 2.47 3.10 -0.03
S 0.19 3.16 -0.05
S -2.01 3.09 0.06
S -4.34 3.21 -0.01
S -4.74 1.23 -0.10
S -4.77 -0.87 -0.06
S -4.86 -3.08 -2.37
S -4.75 -3.25 -4.84
S -4.77 3.13 -2.28
S -4.76 3.13 -4.87
S 4.79 -3.20 -2.40
S 4.72 -3.12 -4.79
S 4.71 3.11 -2.39
S 4.75 3.23 -4.79

Relaxed: 2 S4, 2 S3 and 4 S2
Energy released: 1885 kJ/mol, ±2%

Relaxed positions (Å):
S (-2.90, -1.69, 1.02); S (-1.72, -0.49, 0.10); S (-0.18, -1.89, -2.94); S (0.87, -2.40, -1.45); S (2.86, -3.04, 1.48); S (4.22, -1.97, 0.71); S (5.09, 1.40, -0.01); S (3.34, 1.88, 0.59); S (1.88, 0.77, 0.01); S (0.11, 1.79, -3.00); S (-0.91, 2.51, -1.56); S (-3.15, 3.05, 1.21); S (-4.47, 1.96, 0.41); S (-4.75, -1.63, 0.53); S (-3.58, 0.29, -3.16); S (-3.87, -1.57, -3.05); S (-2.45, 3.65, -2.48); S (-2.15, 3.46, -4.35); S (2.38, -3.67, -2.24); S (2.03, -3.75, -4.11); S (3.42, -0.38, -3.34); S (3.80, 1.48, -3.42)